## Conformers, computed (isolated molecules, atoms numbered as in the SMILES, hydrogens last, ±0.1 kcal/mol)

### C[Si](C)(C)/C=C\[C@H](O)c1ccc(F)cc1

conformer	shape	ΔE (kcal/mol)
1	C1-Si2-C5-C6 58°; C5-C6-C7-O8 -114°; C6-C7-O8-H28 51°; C6-C7-C9-C10 -62°	0.00
2	C1-Si2-C5-C6 179°; C5-C6-C7-O8 5°; C6-C7-O8-H28 -169°; C6-C7-C9-C10 -118°	0.84
3	C1-Si2-C5-C6 23°; C5-C6-C7-O8 -122°; C6-C7-O8-H28 49°; C6-C7-C9-C10 -74°	0.98
4	C1-Si2-C5-C6 -113°; C5-C6-C7-O8 -128°; C6-C7-O8-H28 56°; C6-C7-C9-C10 -55°	1.01

### CN(C)C/C=C\c1cccc(S)c1

conformer	shape	ΔE (kcal/mol)
1	C1-N2-C4-C5 -61°; N2-C4-C5-C6 -92°; C5-C6-C7-C8 34°; C10-C11-S12-H27 0°	0.00
2	C1-N2-C4-C5 -68°; N2-C4-C5-C6 142°; C5-C6-C7-C8 -143°; C10-C11-S12-H27 -5°	0.09
3	C1-N2-C4-C5 68°; N2-C4-C5-C6 -143°; C5-C6-C7-C8 -38°; C10-C11-S12-H27 0°	0.23
4	C1-N2-C4-C5 -168°; N2-C4-C5-C6 -131°; C5-C6-C7-C8 -132°; C10-C11-S12-H27 173°	0.82

### C#Cc1nnsc1NC(C)=O

conformer	shape	ΔE (kcal/mol)
1	S6-C7-N8-C9 1°; C7-N8-C9-C10 178°	0.00
2	S6-C7-N8-C9 -1°; C7-N8-C9-C10 0°	5.39